**Calculated tautomers (isolated molecules, 298.15 K, machine-learned potential, ±2 kJ/mol)**

tautomer A: tautomer B; ΔH (A to B) (kJ/mol); ΔG (A to B) (kJ/mol)
CN(C)c1cc[nH]n1: CN(C)c1ccn[nH]1; 10.4; 10.4
CN(C)c1ccn[nH]1: CN(C)c1cc[nH]n1; -10.4; -10.4
COC(=O)c1cc(C(=O)O)n[nH]1: COC(=O)C1C=C(C(=O)O)N=N1; 147.1; 145.7
COC(=O)c1cc(C(=O)O)n[nH]1: COC(=O)c1cc(C(=O)O)[nH]n1; 3.3; 3.1
COC(=O)c1cc(C(=O)O)n[nH]1: COC(=O)C1=CC(C(=O)O)N=N1; 148.0; 146.8
COC(=O)c1cc(C(=O)O)n[nH]1: COC(O)=C1C=C(C(=O)O)N=N1; 123.4; 125.0
COC(=O)c1cc(C(=O)OC)[nH]n1: COC(=O)C1=CC(C(=O)OC)N=N1; 144.1; 142.5
COC(=O)c1cc(C(=O)OC)[nH]n1: COC(=O)C1=CC(=C(O)OC)N=N1; 131.3; 132.6
COC(=O)c1cc(C(C)(C)C)[nH]n1: COC(=O)c1cc(C(C)(C)C)n[nH]1; -10.5; -10.3
COC(=O)c1cc(C(C)(C)C)[nH]n1: COC(=O)C1C=C(C(C)(C)C)N=N1; 118.1; 116.9
COC(=O)c1cc(C(C)(C)C)[nH]n1: COC(O)=C1C=C(C(C)(C)C)N=N1; 122.6; 123.8
COC(=O)c1cc(C(C)=O)[nH]n1: COC(=O)C1C=C(C(C)=O)N=N1; 140.6; 139.4
COC(=O)c1cc(C(C)=O)[nH]n1: COC(O)=C1C=C(C(C)=O)N=N1; 125.0; 126.2
COC(=O)c1cc(C(C)=O)[nH]n1: C=C(O)c1cc(C(=O)OC)[nH]n1; 38.1; 41.2
COC(=O)c1cc(C(C)=O)[nH]n1: C=C(O)C1=CC(=C(O)OC)N=N1; 168.7; 173.2
COC(=O)c1cc(C(C)C)[nH]n1: COC(O)=C1C=C(C(C)C)N=N1; 123.7; 125.0
COC(=O)c1cc(C(C)C)[nH]n1: COC(=O)C1C=C(C(C)C)N=N1; 119.0; 117.9
COC(=O)c1cc(C(C)C)[nH]n1: COC(=O)c1cc(C(C)C)n[nH]1; -10.6; -11.0
COC(=O)c1cc(C(F)(F)F)n[nH]1: COC(=O)c1cc(C(F)(F)F)[nH]n1; 15.7; 15.5
COC(=O)c1cc(C(F)(F)F)n[nH]1: COC(=O)C1C=C(C(F)(F)F)N=N1; 142.1; 140.7
COC(=O)c1cc(C(F)(F)F)n[nH]1: COC(O)=C1C=C(C(F)(F)F)N=N1; 127.7; 128.7
COC(=O)c1cc(C(N)=O)n[nH]1: COC(=O)c1cc(C(N)=O)[nH]n1; 12.1; 10.6
COC(=O)c1cc(C(N)=O)n[nH]1: COC(=O)c1cc(C(=N)O)n[nH]1; 54.2; 56.4
COC(=O)c1cc(C(N)=O)n[nH]1: COC(=O)C1C=C(C(N)=O)N=N1; 141.9; 141.5
COC(=O)c1cc(C(N)=O)n[nH]1: COC(O)=C1C=C(C(N)=O)N=N1; 127.6; 129.1
COC(=O)c1cc(C)n[nH]1: COC(=O)C1C=C(C)N=N1; 130.5; 130.9
COC(=O)c1cc(C)n[nH]1: COC(=O)c1cc(C)[nH]n1; 9.7; 9.6
COC(=O)c1cc(C)n[nH]1: COC(O)=C1C=C(C)N=N1; 134.8; 136.7
COC(=O)c1cc(C2CC2)[nH]n1: COC(=O)C1C=C(C2CC2)N=N1; 121.8; 120.7
COC(=O)c1cc(C2CC2)[nH]n1: COC(=O)c1cc(C2CC2)n[nH]1; -12.8; -12.2
COC(=O)c1cc(C2CC2)[nH]n1: COC(O)=C1C=C(C2CC2)N=N1; 125.0; 126.2
COC(=O)c1cc(F)n[nH]1: COC(O)=C1C=C(F)N=N1; 131.3; 132.7
COC(=O)c1cc(F)n[nH]1: COC(=O)c1cc(F)[nH]n1; 24.2; 23.8
COC(=O)c1cc(F)n[nH]1: COC(=O)C1C=C(F)N=N1; 137.1; 135.6